Electron affinities of radicals, calculated (gas phase, 298.15 K, ±2 kJ/mol)

| radical | anion | electron affinity (kJ/mol) |
| --- | --- | --- |
| CCC1[CH]C(=O)NC1 | CCC1[CH-]C(=O)NC1 | 145.6 |
| CCC1CC(=O)N([O])C1 | CCC1CC(=O)N([O-])C1 | 154.3 |
| CCN1C[C](C#N)CC1=O | CCN1C[C-](C#N)CC1=O | 165.1 |
| CCC1[CH]C(=O)N(OC)C1 | CCC1[CH-]C(=O)N(OC)C1 | 179.3 |
| CCC1[CH]C(=O)N(c2ccccc2)C1 | CCC1[CH-]C(=O)N(c2ccccc2)C1 | 181.7 |
| CCC1[CH]C(=O)N(O)C1 | CCC1[CH-]C(=O)N(O)C1 | 192.6 |
| CCN1C[C](C(=O)O)CC1=O | CCN1C[C-](C(=O)O)CC1=O | 193.4 |
| [CH2]C(=O)NN1CC(CC)CC1=O | [CH2-]C(=O)NN1CC(CC)CC1=O | 195.7 |
| CCC1[CH]C(=O)N(NC(C)=O)C1 | CCC1[CH-]C(=O)N(NC(C)=O)C1 | 202.7 |
| CCN1CC(C#N)[CH]C1=O | CCN1CC(C#N)[CH-]C1=O | 205.8 |
| CCN1CC(C(=O)O)[CH]C1=O | CCN1CC(C(=O)O)[CH-]C1=O | 209.7 |
| CCC1[CH]C(=O)N([N+](=O)[O-])C1 | CCC1[CH-]C(=O)N([N+](=O)[O-])C1 | 239.0 |
| CCC1CC(=O)N([N]C(C)=O)C1 | CCC1CC(=O)N([N-]C(C)=O)C1 | 244.8 |
| CCC1C[N]C(=O)C1 | CCC1C[N-]C(=O)C1 | 248.5 |
| CCN1CC(C([O])=O)CC1=O | CCN1CC(C(=O)[O-])CC1=O | 367.0 |